Isomers of C11H15N3O2, computed (isolated molecules, 298.15 K, ±0.7 kcal/mol)

isomer	relative enthalpy (kcal/mol)
CO[C@H]1CC[C@@H](NC(=O)c2cnccn2)C1	35.3
CN(C)c1cccc(C(=O)NCC(N)=O)c1	13.2
CC(=O)NCNC(=O)c1cccc(CN)c1	6.2
CC(=O)Nc1cccc(NC(=O)CCN)c1	5.0
NCNC(=O)[C@H](Cc1ccccc1)C(N)=O	0.1
CC(=O)NCNC(=O)NCc1ccccc1	0.0